**Conformers of CC(C)c1ccc(CF)[nH]1, calculated (isolated molecules, atoms numbered as in the SMILES, hydrogens last, machine-learned potential, ±0.4 kJ/mol)**

{"conformer": "1", "shape": "C1-C2-C4-C5 -114°; C6-C7-C8-F9 114°", "delta_e_kj_per_mol": 0.00}
{"conformer": "2", "shape": "C1-C2-C4-C5 110°; C6-C7-C8-F9 -116°", "delta_e_kj_per_mol": 0.89}
{"conformer": "3", "shape": "C1-C2-C4-C5 -118°; C6-C7-C8-F9 1°", "delta_e_kj_per_mol": 15.80}
{"conformer": "4", "shape": "C1-C2-C4-C5 -62°; C6-C7-C8-F9 0°", "delta_e_kj_per_mol": 18.27}